Computed conformers (isolated molecules, atoms numbered as in the SMILES, hydrogens last, ±0.4 kJ/mol)

CC(=O)CCC(=N)[C@@H]1CO1

conformer	shape	energy above the lowest (kJ/mol)
1	C1-C2-C4-C5 152°; C2-C4-C5-C6 -65°; C4-C5-C6-N7 -9°; C5-C6-C8-C9 -111°; hydrogen bond N7-H···O10 2.26 Å	0.00
2	C1-C2-C4-C5 -171°; C2-C4-C5-C6 65°; C4-C5-C6-N7 46°; C5-C6-C8-C9 -108°; hydrogen bond N7-H···O10 2.26 Å	4.30
3	C1-C2-C4-C5 -174°; C2-C4-C5-C6 -176°; C4-C5-C6-N7 0°; C5-C6-C8-C9 -113°; hydrogen bond N7-H···O10 2.26 Å	6.76
4	C1-C2-C4-C5 58°; C2-C4-C5-C6 54°; C4-C5-C6-N7 -111°; C5-C6-C8-C9 -109°; hydrogen bond N7-H···O10 2.26 Å	8.64

CC(=O)CCC(=N)CC(=O)O

conformer	shape	energy above the lowest (kJ/mol)
1	C1-C2-C4-C5 170°; C2-C4-C5-C6 -74°; C4-C5-C6-N7 91°; C5-C6-C8-C9 162°; C6-C8-C9-O10 -164°; hydrogen bond O11-H···N7 1.71 Å	0.00
2	C1-C2-C4-C5 -174°; C2-C4-C5-C6 75°; C4-C5-C6-N7 -92°; C5-C6-C8-C9 -162°; C6-C8-C9-O10 163°; hydrogen bond O11-H···N7 1.71 Å	0.10
3	C1-C2-C4-C5 169°; C2-C4-C5-C6 -64°; C4-C5-C6-N7 -37°; C5-C6-C8-C9 169°; C6-C8-C9-O10 28°; hydrogen bond N7-H···O10 2.07 Å	3.74
4	C1-C2-C4-C5 -180°; C2-C4-C5-C6 -179°; C4-C5-C6-N7 -104°; C5-C6-C8-C9 -155°; C6-C8-C9-O10 157°; hydrogen bond O11-H···N7 1.73 Å	5.89

CC(=O)CCC(=N)CC(C)=O

conformer	shape	energy above the lowest (kJ/mol)
1	C1-C2-C4-C5 -167°; C2-C4-C5-C6 80°; C4-C5-C6-N7 109°; C5-C6-C8-C9 81°; C6-C8-C9-C10 -169°	0.00
2	C1-C2-C4-C5 165°; C2-C4-C5-C6 -67°; C4-C5-C6-N7 120°; C5-C6-C8-C9 102°; C6-C8-C9-C10 84°	0.09
3	C1-C2-C4-C5 175°; C2-C4-C5-C6 -64°; C4-C5-C6-N7 -45°; C5-C6-C8-C9 -145°; C6-C8-C9-C10 105°; hydrogen bond N7-H···O11 2.21 Å	1.17
4	C1-C2-C4-C5 175°; C2-C4-C5-C6 -65°; C4-C5-C6-N7 -44°; C5-C6-C8-C9 61°; C6-C8-C9-C10 -176°	3.70
5	C1-C2-C4-C5 -171°; C2-C4-C5-C6 65°; C4-C5-C6-N7 39°; C5-C6-C8-C9 177°; C6-C8-C9-C10 -158°; hydrogen bond N7-H···O11 2.04 Å	5.42

CC(=O)CCC(=N)N

conformer	shape	energy above the lowest (kJ/mol)
1	C1-C2-C4-C5 168°; C2-C4-C5-C6 -81°; C4-C5-C6-N7 -119°; C5-C6-N8-H17 28°; hydrogen bond N8-H···O3 2.20 Å	0.00
2	C1-C2-C4-C5 178°; C2-C4-C5-C6 -77°; C4-C5-C6-N7 -89°; C5-C6-N8-H17 -168°; hydrogen bond N8-H···O3 2.13 Å	1.02
3	C1-C2-C4-C5 146°; C2-C4-C5-C6 -68°; C4-C5-C6-N7 -5°; C5-C6-N8-H17 -164°	1.15
4	C1-C2-C4-C5 178°; C2-C4-C5-C6 85°; C4-C5-C6-N7 116°; C5-C6-N8-H17 -20°; hydrogen bond N8-H···O3 2.10 Å	2.82

CC(=O)NC(=N)CC(=O)O

conformer	shape	energy above the lowest (kJ/mol)
1	C1-C2-N4-C5 176°; C2-N4-C5-N6 -1°; N4-C5-C7-C8 45°; C5-C7-C8-O9 -46°; C7-C8-O10-H18 178°; hydrogen bond N4-H···O9 2.00 Å; hydrogen bond N6-H···O3 2.02 Å	0.00
2	C1-C2-N4-C5 178°; C2-N4-C5-N6 0°; N4-C5-C7-C8 0°; C5-C7-C8-O9 1°; C7-C8-O10-H18 -180°; hydrogen bond N4-H···O9 1.88 Å; hydrogen bond N6-H···O3 2.02 Å	4.26
3	C1-C2-N4-C5 -180°; C2-N4-C5-N6 0°; N4-C5-C7-C8 0°; C5-C7-C8-O9 -1°; C7-C8-O10-H18 180°; hydrogen bond N4-H···O9 1.88 Å; hydrogen bond N6-H···O3 2.02 Å	4.39
4	C1-C2-N4-C5 180°; C2-N4-C5-N6 179°; N4-C5-C7-C8 -65°; C5-C7-C8-O9 -15°; C7-C8-O10-H18 179°	5.48
5	C1-C2-N4-C5 -178°; C2-N4-C5-N6 180°; N4-C5-C7-C8 -179°; C5-C7-C8-O9 -1°; C7-C8-O10-H18 180°; hydrogen bond N6-H···O9 2.01 Å	8.62

CC(=O)NC(=N)CCF

conformer	shape	energy above the lowest (kJ/mol)
1	C1-C2-N4-C5 175°; C2-N4-C5-N6 0°; N4-C5-C7-C8 61°; C5-C7-C8-F9 -71°; hydrogen bond N6-H···O3 2.03 Å	0.00
2	C1-C2-N4-C5 179°; C2-N4-C5-N6 -170°; N4-C5-C7-C8 71°; C5-C7-C8-F9 62°	3.50
3	C1-C2-N4-C5 179°; C2-N4-C5-N6 0°; N4-C5-C7-C8 -180°; C5-C7-C8-F9 -180°; hydrogen bond N6-H···O3 2.03 Å	5.00
4	C1-C2-N4-C5 178°; C2-N4-C5-N6 178°; N4-C5-C7-C8 -171°; C5-C7-C8-F9 -67°	6.85
5	C1-C2-N4-C5 -179°; C2-N4-C5-N6 178°; N4-C5-C7-C8 -78°; C5-C7-C8-F9 -175°	8.54